Computed enthalpies of homolysis (isolated molecules, 298.15 K, ±0.6 kcal/mol)

**CC(=O)CNC(=O)CCN**

{"bond": "C-C", "radicals_formed": "C[C]=O + [CH2]NC(=O)CCN", "enthalpy_of_homolysis_kcal_per_mol": 77.6}
{"bond": "C-C", "radicals_formed": "[CH2]C(=O)NCC(C)=O + [CH2]N", "enthalpy_of_homolysis_kcal_per_mol": 81.0}
{"bond": "C-H", "radicals_formed": "CC(=O)[CH]NC(=O)CCN + [H]", "enthalpy_of_homolysis_kcal_per_mol": 81.1}
{"bond": "C-C", "radicals_formed": "[CH3] + NCCC(=O)NC[C]=O", "enthalpy_of_homolysis_kcal_per_mol": 86.0}
{"bond": "C-N", "radicals_formed": "[CH2]CC(=O)NCC(C)=O + [NH2]", "enthalpy_of_homolysis_kcal_per_mol": 87.8}
{"bond": "C-C", "radicals_formed": "CC(=O)CN[C]=O + [CH2]CN", "enthalpy_of_homolysis_kcal_per_mol": 91.0}
{"bond": "C-N", "radicals_formed": "[CH2]C(C)=O + [NH]C(=O)CCN", "enthalpy_of_homolysis_kcal_per_mol": 92.6}
{"bond": "C-H", "radicals_formed": "CC(=O)CNC(=O)C[CH]N + [H]", "enthalpy_of_homolysis_kcal_per_mol": 94.9}
{"bond": "C-H", "radicals_formed": "CC(=O)CNC(=O)[CH]CN + [H]", "enthalpy_of_homolysis_kcal_per_mol": 96.9}
{"bond": "C-H", "radicals_formed": "[CH2]C(=O)CNC(=O)CCN + [H]", "enthalpy_of_homolysis_kcal_per_mol": 98.1}
{"bond": "C-N", "radicals_formed": "CC(=O)C[NH] + NCC[C]=O", "enthalpy_of_homolysis_kcal_per_mol": 99.0}
{"bond": "N-H", "radicals_formed": "CC(=O)CNC(=O)CC[NH] + [H]", "enthalpy_of_homolysis_kcal_per_mol": 100.5}
{"bond": "N-H", "radicals_formed": "CC(=O)C[N]C(=O)CCN + [H]", "enthalpy_of_homolysis_kcal_per_mol": 109.6}

**CC(=O)CNC(=O)CCc1ccccc1**

{"bond": "C-C", "radicals_formed": "[CH2]C(=O)NCC(C)=O + [CH2]c1ccccc1", "enthalpy_of_homolysis_kcal_per_mol": 74.0}
{"bond": "C-C", "radicals_formed": "C[C]=O + [CH2]NC(=O)CCc1ccccc1", "enthalpy_of_homolysis_kcal_per_mol": 77.4}
{"bond": "C-H", "radicals_formed": "CC(=O)[CH]NC(=O)CCc1ccccc1 + [H]", "enthalpy_of_homolysis_kcal_per_mol": 80.4}
{"bond": "C-C", "radicals_formed": "[CH3] + O=[C]CNC(=O)CCc1ccccc1", "enthalpy_of_homolysis_kcal_per_mol": 85.8}
{"bond": "C-H", "radicals_formed": "CC(=O)CNC(=O)C[CH]c1ccccc1 + [H]", "enthalpy_of_homolysis_kcal_per_mol": 88.1}
{"bond": "C-C", "radicals_formed": "CC(=O)CN[C]=O + [CH2]Cc1ccccc1", "enthalpy_of_homolysis_kcal_per_mol": 88.9}
{"bond": "C-N", "radicals_formed": "[CH2]C(C)=O + [NH]C(=O)CCc1ccccc1", "enthalpy_of_homolysis_kcal_per_mol": 91.2}
{"bond": "C-H", "radicals_formed": "CC(=O)CNC(=O)[CH]Cc1ccccc1 + [H]", "enthalpy_of_homolysis_kcal_per_mol": 93.5}
{"bond": "C-H", "radicals_formed": "[CH2]C(=O)CNC(=O)CCc1ccccc1 + [H]", "enthalpy_of_homolysis_kcal_per_mol": 96.3}
{"bond": "C-N", "radicals_formed": "CC(=O)C[NH] + O=[C]CCc1ccccc1", "enthalpy_of_homolysis_kcal_per_mol": 97.4}
{"bond": "C-C", "radicals_formed": "[CH2]CC(=O)NCC(C)=O + [c]1ccccc1", "enthalpy_of_homolysis_kcal_per_mol": 102.6}
{"bond": "N-H", "radicals_formed": "CC(=O)C[N]C(=O)CCc1ccccc1 + [H]", "enthalpy_of_homolysis_kcal_per_mol": 107.8}
{"bond": "C-H", "radicals_formed": "CC(=O)CNC(=O)CCc1[c]cccc1 + [H]", "enthalpy_of_homolysis_kcal_per_mol": 111.0}
{"bond": "C-H", "radicals_formed": "CC(=O)CNC(=O)CCc1c[c]ccc1 + [H]", "enthalpy_of_homolysis_kcal_per_mol": 111.0}
{"bond": "C-H", "radicals_formed": "CC(=O)CNC(=O)CCc1cc[c]cc1 + [H]", "enthalpy_of_homolysis_kcal_per_mol": 111.5}